Geometry and vibrations of CCOc1cnoc1C[C@H]1CNC[C@@H]2C[C@H](C)CCC[C@H]12, C17H28N2O2, calculated (gas phase, Å, at the energy minimum)

Vibrational wavenumbers, cm⁻¹: 26, 36, 44, 59, 89, 95, 99, 135, 160, 174, 186, 208, 237, 251, 256, 261, 281, 304, 318, 343, 346, 362, 393, 401, 432, 449, 484, 493, 510, 554, 587, 628, 656, 662, 708, 757, 784, 818, 832, 839, 847, 870, 886, 898, 908, 923, 926, 933, 948, 953, 958, 979, 994, 1010, 1036, 1056, 1083, 1092, 1098, 1101, 1102, 1124, 1141, 1142, 1162, 1169, 1174, 1188, 1189, 1194, 1209, 1221, 1242, 1248, 1252, 1264, 1285, 1297, 1309, 1309, 1316, 1336, 1341, 1344, 1350, 1374, 1376, 1388, 1394, 1395, 1402, 1404, 1408, 1416, 1422, 1428, 1430, 1439, 1482, 1484, 1487, 1489, 1493, 1495, 1499, 1505, 1506, 1507, 1510, 1512, 1516, 1532, 1689, 2922, 2938, 3000, 3000, 3006, 3008, 3013, 3018, 3022, 3024, 3026, 3038, 3048, 3050, 3050, 3052, 3055, 3059, 3064, 3069, 3071, 3096, 3102, 3109, 3133, 3136, 3255, 3537
Zero-point energy: 11.936 eV
Entropy at 298.15 K (vibrations below 60 cm^-1 counted as 60): 606.5 J/(mol K)
Rotational constants (GHz): 0.356, 0.244, 0.208

49
CCOc1cnoc1C[C@H]1CNC[C@@H]2C[C@H](C)CCC[C@H]12
C 2.96 -0.36 -1.08
H -0.46 -0.25 5.19
H -0.30 -0.38 -0.05
H -2.91 3.19 -2.29
H -2.19 0.57 -0.90
H -1.94 -3.66 2.38
C -0.52 -1.51 3.46
H -0.07 -0.51 -2.37
C 0.57 0.14 -0.44
H -0.23 2.50 -2.16
H 1.13 -0.67 4.54
H 2.29 -2.90 -0.51
O 0.27 -1.67 2.28
C -1.93 1.58 -1.22
H -4.00 2.24 -1.28
H 1.38 0.89 -3.74
C -1.61 2.43 0.01
H -1.54 -1.25 3.17
H 3.41 -0.07 -3.05
C -0.60 1.87 1.00
C 1.59 0.78 -2.67
C 0.11 -0.41 4.27
H 3.31 0.61 -0.69
H -1.04 1.01 1.52
H -0.54 -2.45 4.01
H -1.26 3.41 -0.34
C -1.27 -3.51 1.55
H -0.41 2.62 1.77
C 0.31 0.42 -1.93
H -3.41 1.58 -2.81
H 0.12 0.53 3.71
C 0.29 -2.83 0.16
H 1.95 1.75 -2.30
O -0.44 -3.82 -0.40
H -2.54 2.62 0.56
N -1.42 -4.24 0.47
H 1.14 -2.33 -1.70
H 1.18 2.22 -0.19
C 1.41 -2.27 -0.65
N 2.59 -0.27 -2.49
H 2.04 -0.82 0.78
H 1.43 1.21 1.22
C 1.76 -0.83 -0.27
C -3.13 2.18 -1.94
C 0.73 1.41 0.40
H 3.78 -1.07 -0.98
C -0.73 1.52 -2.18
C -0.20 -2.60 1.41
H -1.10 1.40 -3.20